## Bonds broken and formed (calculated, isolated molecules, 298.15 K, bond dissociation enthalpies in kJ/mol, from a machine-learned potential, ±2 kJ/mol)

C#CCCOC=CSC + hydrogen, [H][H] -> methanethiol, CS + C#CCCOC=C: ΔH -43.9 kJ/mol
  broken: S-C in C#CCCOC=CSC 353.9, H-H in hydrogen, [H][H] 435.4
  formed: S-H in methanethiol, CS 360.3, C-H in C#CCCOC=C 472.9